Computed geometry and vibrations (isolated molecules, Å, at the energy minimum)

c1ccc2c(c1)CC[C@@H]1CC[C@@H](CCC[C@@H]3Cc4cn[nH]c4C3)[C@@H]21, C22H28N2:

Frequencies (harmonic, cm-1): 13, 23, 34, 54, 63, 68, 91, 130, 135, 150, 190, 205, 228, 231, 238, 255, 303, 344, 373, 378, 393, 431, 447, 454, 467, 480, 497, 511, 559, 575, 622, 650, 659, 680, 693, 728, 732, 744, 755, 775, 784, 797, 824, 828, 852, 869, 873, 886, 897, 922, 930, 956, 965, 974, 976, 989, 997, 1002, 1019, 1032, 1053, 1061, 1064, 1080, 1091, 1094, 1099, 1121, 1126, 1137, 1146, 1152, 1167, 1170, 1174, 1178, 1205, 1207, 1225, 1229, 1234, 1240, 1247, 1262, 1268, 1274, 1287, 1300, 1303, 1310, 1314, 1325, 1327, 1332, 1336, 1342, 1345, 1349, 1359, 1376, 1379, 1393, 1402, 1404, 1411, 1415, 1454, 1483, 1486, 1486, 1489, 1493, 1495, 1501, 1506, 1510, 1514, 1528, 1558, 1616, 1621, 1653, 2961, 3000, 3004, 3013, 3015, 3016, 3020, 3022, 3023, 3029, 3036, 3038, 3040, 3056, 3059, 3068, 3076, 3077, 3086, 3089, 3090, 3107, 3163, 3169, 3188, 3203, 3251, 3691
Zero-point energy: 1208.4 kJ/mol
Entropy at 298.15 K (vibrations below 60 cm^-1 counted as 60): 622.5 J/(mol K)
Rotational constants (GHz): 0.488, 0.086, 0.078

52
c1ccc2c(c1)CC[C@@H]1CC[C@@H](CCC[C@@H]3Cc4cn[nH]c4C3)[C@@H]21
H -0.41 -5.27 -2.92
C -1.98 3.27 4.10
H 2.18 -1.73 -4.87
H -0.98 3.67 1.47
H 0.11 -2.76 -4.21
H 3.52 0.99 -0.88
C 0.11 1.27 0.62
H -3.29 4.02 1.22
C 0.70 -3.14 0.08
H -1.06 -5.94 -0.64
C -0.47 -5.05 -0.79
C -3.03 3.24 1.94
C -1.04 2.47 3.25
H -0.12 0.49 -1.36
C -3.06 3.68 3.37
H 2.03 1.73 -1.41
H 2.97 -1.85 -1.29
H 0.52 0.94 1.58
H -0.33 -4.57 1.30
H 0.01 2.73 3.37
C 0.66 -3.52 -2.30
H 0.82 -0.64 -3.03
C 1.74 -0.27 -0.57
H 0.69 2.15 0.33
H 2.17 -0.41 0.42
C 1.01 -3.15 -3.73
C 2.56 0.78 -1.37
C -1.54 2.80 1.81
H -4.76 4.79 4.01
C 0.28 0.16 -0.40
H -1.13 1.40 3.45
C -0.10 -4.67 -2.07
C 1.06 -2.74 -1.21
H -1.76 1.97 -0.16
C -1.35 1.67 0.81
H -3.70 2.40 1.78
C 2.12 -2.11 -3.85
H 1.02 -2.54 0.93
C 1.92 -1.53 -1.43
H -1.92 0.80 1.14
H -1.65 3.63 6.30
C 2.78 0.20 -2.79
C -2.23 3.73 5.40
H 2.59 0.93 -3.57
H -0.32 -0.70 -0.10
N -3.39 4.39 5.46
C -0.06 -4.28 0.30
H 3.09 -2.56 -3.61
H 3.81 -0.14 -2.91
N -3.88 4.34 4.20
C 1.84 -1.00 -2.86
H 1.28 -4.06 -4.28

c1ccc2c(c1)CC[C@@H]1CC[C@@H](CCC[C@H]3Cc4cn[nH]c4C3)[C@H]21, C22H28N2:

Frequencies (harmonic, cm-1): 25, 39, 54, 63, 80, 102, 124, 139, 166, 201, 218, 234, 253, 266, 275, 310, 335, 353, 368, 391, 408, 413, 438, 450, 482, 493, 497, 556, 576, 587, 624, 656, 658, 678, 686, 722, 732, 753, 762, 769, 788, 792, 819, 864, 869, 881, 885, 895, 904, 921, 929, 939, 945, 962, 975, 978, 990, 992, 996, 1021, 1028, 1038, 1056, 1067, 1087, 1090, 1101, 1111, 1126, 1127, 1140, 1147, 1149, 1169, 1173, 1181, 1198, 1209, 1217, 1220, 1227, 1232, 1234, 1244, 1264, 1273, 1278, 1295, 1308, 1317, 1322, 1329, 1330, 1334, 1339, 1346, 1352, 1360, 1364, 1369, 1381, 1386, 1390, 1396, 1402, 1409, 1453, 1486, 1486, 1489, 1491, 1493, 1494, 1497, 1501, 1507, 1513, 1527, 1557, 1614, 1626, 1653, 2988, 3006, 3011, 3013, 3020, 3022, 3027, 3029, 3030, 3031, 3036, 3053, 3054, 3061, 3068, 3074, 3080, 3085, 3085, 3090, 3095, 3112, 3163, 3170, 3185, 3200, 3251, 3689
Zero-point energy: 1211.3 kJ/mol
Entropy at 298.15 K (vibrations below 60 cm^-1 counted as 60): 595.9 J/(mol K)
Rotational constants (GHz): 0.358, 0.214, 0.178

52
c1ccc2c(c1)CC[C@@H]1CC[C@@H](CCC[C@H]3Cc4cn[nH]c4C3)[C@H]21
C 0.87 3.40 -1.23
H -1.32 -2.99 1.26
N 3.07 -1.17 0.37
C 0.38 3.11 1.24
C -1.59 -0.32 2.41
H -0.83 3.63 2.96
C 2.39 -2.05 -0.39
C -0.43 2.24 -2.89
C 0.59 3.13 -2.56
C -1.24 -1.25 0.02
C 0.14 2.79 -0.21
C 0.88 -3.54 -1.39
H -2.65 0.98 0.19
H 1.88 -3.95 0.53
C 0.99 -2.25 -2.27
C -0.43 -3.62 -0.59
C -1.46 1.07 3.02
H 1.17 3.60 -3.35
H -2.64 -0.61 2.33
H 3.63 -1.33 1.18
H -2.31 -1.37 -0.15
C -1.01 -0.11 1.01
H 0.07 0.04 1.10
H 2.95 -4.06 -0.86
H 1.66 4.09 -0.97
H -1.27 -3.59 -1.29
C -1.82 2.05 1.89
C -0.97 3.32 1.92
C 1.78 -1.33 -1.39
C -1.17 1.65 -1.87
C 2.11 -3.51 -0.44
C -1.66 1.22 0.57
N 2.93 0.10 -0.08
H -1.07 -1.09 2.98
H -1.99 0.98 -2.12
H -2.08 1.22 3.90
C -0.65 -2.57 0.51
H -0.42 1.23 3.32
H 0.29 -2.38 1.02
C -0.89 1.91 -0.53
H 0.92 2.28 1.72
H -2.87 2.33 1.98
H 1.87 0.90 -1.69
H -0.66 2.03 -3.92
H -0.79 -0.96 -0.93
H -1.48 4.13 1.41
H 0.92 -4.42 -2.03
H 1.01 3.99 1.33
C 2.14 0.01 -1.16
H -0.45 -4.61 -0.13
H 0.01 -1.88 -2.56
H 1.54 -2.47 -3.19

c1ccc2c(c1)CC[C@@H]1CCCC[C@@H]21, C14H18:

Frequencies (harmonic, cm-1): 58, 87, 172, 187, 237, 252, 322, 341, 356, 408, 416, 449, 464, 478, 529, 534, 599, 641, 719, 748, 777, 797, 838, 851, 862, 879, 890, 908, 961, 973, 984, 991, 997, 1033, 1063, 1074, 1081, 1110, 1116, 1128, 1141, 1162, 1178, 1194, 1209, 1216, 1239, 1259, 1267, 1288, 1305, 1313, 1323, 1333, 1338, 1371, 1375, 1380, 1383, 1390, 1398, 1408, 1483, 1485, 1488, 1490, 1493, 1500, 1506, 1529, 1623, 1652, 2963, 2978, 3008, 3016, 3016, 3019, 3020, 3024, 3061, 3066, 3073, 3073, 3078, 3090, 3163, 3181, 3196, 3205
Zero-point energy: 755.2 kJ/mol
Entropy at 298.15 K (vibrations below 60 cm^-1 counted as 60): 430.3 J/(mol K)
Rotational constants (GHz): 1.393, 0.511, 0.388

32
c1ccc2c(c1)CC[C@@H]1CCCC[C@@H]21
H -0.61 4.90 -1.08
C -0.22 -2.63 0.17
H -2.71 0.78 -1.87
C -0.32 -1.22 -0.41
H -1.81 3.04 -2.17
H 0.94 4.42 0.80
H -0.90 -2.70 1.03
C -1.70 0.43 -1.66
H 1.25 -3.94 1.05
C 0.15 -0.18 0.61
C 1.20 -2.94 0.61
H 0.35 -1.16 -1.28
H 1.93 0.23 1.78
C 1.70 -1.90 1.60
H 2.24 -0.38 0.16
H 2.74 -2.11 1.87
H -0.49 -0.31 1.50
H -0.57 -3.35 -0.57
C 1.59 -0.49 1.03
C -0.06 1.24 0.11
H 1.27 2.12 1.55
C 0.60 2.31 0.72
C -0.94 1.52 -0.94
H 1.11 -1.96 2.52
H 1.85 -2.95 -0.27
H -2.38 -0.79 -0.02
C -1.12 2.84 -1.36
C 0.41 3.62 0.31
H -1.23 0.26 -2.64
C -0.45 3.89 -0.75
H -2.12 -1.68 -1.52
C -1.72 -0.88 -0.89

c1ccc2c(c1)CC[C@@H]1CCCC[C@H]21, C14H18:

Frequencies (harmonic, cm-1): 80, 94, 161, 199, 221, 270, 313, 327, 352, 381, 430, 458, 493, 506, 538, 592, 616, 646, 729, 746, 771, 800, 813, 851, 866, 871, 882, 925, 949, 962, 968, 996, 999, 1033, 1046, 1060, 1063, 1091, 1111, 1122, 1146, 1161, 1173, 1189, 1208, 1218, 1234, 1251, 1268, 1284, 1300, 1325, 1330, 1335, 1351, 1366, 1371, 1379, 1385, 1387, 1400, 1417, 1481, 1486, 1487, 1490, 1495, 1505, 1512, 1529, 1626, 1652, 2995, 3004, 3015, 3015, 3018, 3027, 3029, 3038, 3063, 3066, 3072, 3075, 3079, 3086, 3160, 3164, 3187, 3203
Zero-point energy: 755.9 kJ/mol
Entropy at 298.15 K (vibrations below 60 cm^-1 counted as 60): 426.4 J/(mol K)
Rotational constants (GHz): 1.487, 0.504, 0.411

32
c1ccc2c(c1)CC[C@@H]1CCCC[C@H]21
H 1.29 3.88 0.83
C -0.65 -3.83 -0.82
C 1.02 2.91 0.43
C 0.28 0.06 0.78
H 0.76 -4.56 0.64
H 0.34 -0.03 1.87
C 0.27 -3.70 0.23
H -2.79 -0.27 -0.98
H 1.67 0.50 -0.81
C -0.79 1.12 0.47
H -0.23 1.24 -1.62
H -1.11 3.24 0.68
C -0.35 2.50 0.96
H -0.87 -4.81 -1.22
C -0.09 -1.29 0.22
H -1.99 -2.81 -2.13
H 2.15 1.82 1.90
H -1.70 0.84 1.01
C 2.06 1.86 0.81
C 0.54 -2.43 0.73
C -1.13 1.09 -1.02
H -1.85 -0.36 -2.46
H -1.81 1.90 -1.26
H 1.25 -2.32 1.54
H 2.40 -0.26 0.59
H -0.31 2.49 2.05
C -1.28 -2.71 -1.32
C -1.01 -1.43 -0.82
H 0.99 3.01 -0.65
H 3.04 2.14 0.43
C 1.67 0.49 0.29
C -1.77 -0.25 -1.38